Computed vibrations (gas phase, harmonic)

CSCSC[N+](=O)[O-], C3H7NO2S2

Vibrational wavenumbers, cm⁻¹: 27, 46, 75, 146, 160, 179, 241, 298, 345, 465, 601, 669, 720, 730, 768, 816, 823, 922, 941, 980, 999, 1181, 1221, 1241, 1296, 1356, 1399, 1433, 1448, 1474, 1493, 1612, 3046, 3069, 3081, 3137, 3146, 3152, 3184
Zero-point energy: 286.6 kJ/mol
Entropy at 298.15 K (vibrations below 60 cm^-1 counted as 60): 414.4 J/(mol K)
Rotational constants (GHz): 3.015, 0.775, 0.702

N[C@H]1COC(=O)[C@@H]1C(F)(F)F, C5H6F3NO2

Vibrational wavenumbers, cm⁻¹: 61, 70, 145, 179, 191, 268, 293, 327, 389, 422, 492, 530, 564, 590, 631, 694, 737, 841, 890, 931, 955, 1014, 1084, 1125, 1132, 1170, 1174, 1199, 1224, 1253, 1297, 1305, 1343, 1390, 1418, 1446, 1528, 1669, 1866, 3050, 3065, 3081, 3157, 3511, 3603
Zero-point energy: 318.8 kJ/mol
Entropy at 298.15 K (vibrations below 60 cm^-1 counted as 60): 409.1 J/(mol K)
Rotational constants (GHz): 1.484, 1.104, 0.735

c1ccc(SCc2ccnc3ccccc23)cc1, C16H13NS

Vibrational wavenumbers, cm⁻¹: 13, 29, 43, 79, 92, 153, 175, 236, 282, 301, 310, 412, 416, 430, 448, 473, 489, 509, 525, 557, 600, 623, 648, 703, 706, 716, 732, 760, 776, 802, 826, 859, 860, 880, 889, 908, 940, 974, 983, 992, 1002, 1009, 1017, 1032, 1044, 1054, 1092, 1098, 1121, 1154, 1162, 1173, 1188, 1195, 1238, 1247, 1278, 1290, 1306, 1342, 1346, 1400, 1425, 1457, 1472, 1479, 1499, 1512, 1551, 1614, 1621, 1631, 1639, 1663, 3064, 3120, 3160, 3181, 3185, 3186, 3187, 3194, 3196, 3201, 3207, 3210, 3213
Zero-point energy: 644.8 kJ/mol
Entropy at 298.15 K (vibrations below 60 cm^-1 counted as 60): 502.1 J/(mol K)
Rotational constants (GHz): 0.709, 0.288, 0.249

OCc1cncc(Sc2nc[nH]n2)c1, C8H8N4OS

Vibrational wavenumbers, cm⁻¹: 6, 36, 42, 61, 129, 198, 217, 250, 287, 309, 326, 394, 433, 472, 495, 524, 552, 632, 666, 702, 726, 732, 872, 892, 924, 960, 976, 978, 992, 993, 1042, 1066, 1094, 1131, 1170, 1175, 1203, 1253, 1262, 1268, 1314, 1335, 1371, 1406, 1422, 1452, 1469, 1485, 1516, 1530, 1609, 1632, 3028, 3100, 3159, 3180, 3194, 3272, 3680, 3833
Zero-point energy: 427.2 kJ/mol
Entropy at 298.15 K (vibrations below 60 cm^-1 counted as 60): 470.5 J/(mol K)
Rotational constants (GHz): 1.284, 0.323, 0.313